# Calculated conformers (isolated molecules, atoms numbered as in the SMILES, hydrogens last, machine-learned potential, ±0.1 kcal/mol)

## C=C[C@@H](CCl)S/C=C/C=O

conformer  shape                                                                                         ΔE (kcal/mol)
1          C1-C2-C3-C4 127°; C2-C3-C4-Cl5 -65°; C2-C3-S6-C7 60°; C3-S6-C7-C8 174°; C7-C8-C9-O10 -179°    0.00
2          C1-C2-C3-C4 122°; C2-C3-C4-Cl5 61°; C2-C3-S6-C7 66°; C3-S6-C7-C8 170°; C7-C8-C9-O10 180°      0.33
3          C1-C2-C3-C4 124°; C2-C3-C4-Cl5 -68°; C2-C3-S6-C7 168°; C3-S6-C7-C8 171°; C7-C8-C9-O10 -179°   0.62
4          C1-C2-C3-C4 -10°; C2-C3-C4-Cl5 -170°; C2-C3-S6-C7 -58°; C3-S6-C7-C8 -169°; C7-C8-C9-O10 180°  0.89
5          C1-C2-C3-C4 -13°; C2-C3-C4-Cl5 -172°; C2-C3-S6-C7 147°; C3-S6-C7-C8 177°; C7-C8-C9-O10 -179°  1.44

## C=C[C@@H](CCl)S/C=C\C=O

conformer  shape                                                                                          ΔE (kcal/mol)
1          C1-C2-C3-C4 126°; C2-C3-C4-Cl5 -65°; C2-C3-S6-C7 63°; C3-S6-C7-C8 177°; C7-C8-C9-O10 1°        0.00
2          C1-C2-C3-C4 -9°; C2-C3-C4-Cl5 -67°; C2-C3-S6-C7 -59°; C3-S6-C7-C8 -162°; C7-C8-C9-O10 -178°    1.52
3          C1-C2-C3-C4 123°; C2-C3-C4-Cl5 61°; C2-C3-S6-C7 67°; C3-S6-C7-C8 165°; C7-C8-C9-O10 178°       1.88
4          C1-C2-C3-C4 -8°; C2-C3-C4-Cl5 -70°; C2-C3-S6-C7 160°; C3-S6-C7-C8 165°; C7-C8-C9-O10 177°      2.18
5          C1-C2-C3-C4 -10°; C2-C3-C4-Cl5 -171°; C2-C3-S6-C7 -61°; C3-S6-C7-C8 -160°; C7-C8-C9-O10 -176°  2.33

## O=C(Nc1ccccn1)Nc1cnnn1CSc1cncnc1

conformer  shape                                                                                                                                ΔE (kcal/mol)
1          O1-C2-N3-C4 169°; C2-N3-C4-C5 -171°; O1-C2-N10-C11 -7°; C2-N10-C11-C12 139°; N14-N15-C16-S17 124°; hydrogen bond N10-H···N9 1.85 Å   0.00
2          O1-C2-N3-C4 -177°; C2-N3-C4-C5 175°; O1-C2-N10-C11 1°; C2-N10-C11-C12 -136°; N14-N15-C16-S17 -128°; hydrogen bond N10-H···N9 1.86 Å  0.93
3          O1-C2-N3-C4 178°; C2-N3-C4-C5 179°; O1-C2-N10-C11 1°; C2-N10-C11-C12 -5°; N14-N15-C16-S17 99°; hydrogen bond N10-H···N9 1.83 Å       1.98
4          O1-C2-N3-C4 -173°; C2-N3-C4-C5 174°; O1-C2-N10-C11 3°; C2-N10-C11-C12 1°; N14-N15-C16-S17 -96°; hydrogen bond N10-H···N9 1.87 Å      2.45
5          O1-C2-N3-C4 -7°; C2-N3-C4-C5 11°; O1-C2-N10-C11 12°; C2-N10-C11-C12 1°; N14-N15-C16-S17 86°                                          5.02

## CC[C@@H]1C[C@@]2(Cl)C[C@@H](C)C[C@]2(NC(=O)Nc2nnon2)C1

conformer  shape                                                                                                                                     ΔE (kcal/mol)
1          C1-C2-C3-C4 -177°; C10-C11-N12-C13 -70°; C11-N12-C13-O14 0°; N12-C13-N15-C16 0°; C13-N15-C16-N17 -179°; hydrogen bond N12-H···N20 1.99 Å  0.00
2          C1-C2-C3-C4 -177°; C10-C11-N12-C13 -71°; C11-N12-C13-O14 2°; N12-C13-N15-C16 3°; C13-N15-C16-N17 178°; hydrogen bond N12-H···N20 1.98 Å   0.01
3          C1-C2-C3-C4 61°; C10-C11-N12-C13 -71°; C11-N12-C13-O14 3°; N12-C13-N15-C16 3°; C13-N15-C16-N17 178°; hydrogen bond N12-H···N20 1.98 Å     1.79
4          C1-C2-C3-C4 61°; C10-C11-N12-C13 -71°; C11-N12-C13-O14 1°; N12-C13-N15-C16 -5°; C13-N15-C16-N17 10°; hydrogen bond N12-H···N17 1.99 Å     3.32

## CC[C@@H]1C[C@]2(Cl)C[C@@H](C)C[C@@]2(NC(=O)Nc2nnon2)C1

conformer  shape                                                                                                                                    ΔE (kcal/mol)
1          C1-C2-C3-C4 -171°; C10-C11-N12-C13 71°; C11-N12-C13-O14 0°; N12-C13-N15-C16 0°; C13-N15-C16-N17 180°; hydrogen bond N12-H···N20 1.98 Å   0.00
2          C1-C2-C3-C4 65°; C10-C11-N12-C13 72°; C11-N12-C13-O14 -1°; N12-C13-N15-C16 -2°; C13-N15-C16-N17 -180°; hydrogen bond N12-H···N20 1.98 Å  0.48
3          C1-C2-C3-C4 -62°; C10-C11-N12-C13 72°; C11-N12-C13-O14 -3°; N12-C13-N15-C16 -5°; C13-N15-C16-N17 4°; hydrogen bond N12-H···N17 1.99 Å    1.44
4          C1-C2-C3-C4 65°; C10-C11-N12-C13 73°; C11-N12-C13-O14 -2°; N12-C13-N15-C16 -8°; C13-N15-C16-N17 10°; hydrogen bond N12-H···N17 1.99 Å    1.99

## CCOCN1CCC[C@@H]1OC

conformer  shape                                                                     ΔE (kcal/mol)
1          C1-C2-O3-C4 178°; C2-O3-C4-N5 66°; O3-C4-N5-C6 65°; C8-C9-O10-C11 -180°   0.00
2          C1-C2-O3-C4 180°; C2-O3-C4-N5 -67°; O3-C4-N5-C6 -70°; C8-C9-O10-C11 81°   0.47
3          C1-C2-O3-C4 175°; C2-O3-C4-N5 67°; O3-C4-N5-C6 67°; C8-C9-O10-C11 -60°    0.61
4          C1-C2-O3-C4 70°; C2-O3-C4-N5 169°; O3-C4-N5-C6 -60°; C8-C9-O10-C11 178°   1.47
5          C1-C2-O3-C4 -83°; C2-O3-C4-N5 176°; O3-C4-N5-C6 -62°; C8-C9-O10-C11 178°  1.53